**Bond strengths of c1ncc2oncc2n1, computed (isolated molecules, 298.15 K, machine-learned potential, ±2 kJ/mol)**

bond	radicals formed	bond dissociation enthalpy (kJ/mol)
C-H	[c]1ncnc2cnoc12 + hydrogen atom, [H]	448.8
C-H	[c]1ncc2oncc2n1 + hydrogen atom, [H]	462.2
C-H	[c]1noc2cncnc12 + hydrogen atom, [H]	493.1